Bonds broken and formed, calculated (isolated molecules, 298.15 K, bond dissociation enthalpies in kJ/mol, ±2 kJ/mol)

C=CCN(C)C(=O)CC(=O)O + chloromethane (CCl) -> propene (C=CC) + CN(CCl)C(=O)CC(=O)O; broken C-C in C=CCN(C)C(=O)CC(=O)O 393.1, C-Cl in chloromethane (CCl) 349.7; formed C-C in propene (C=CC) 423.0, C-Cl in CN(CCl)C(=O)CC(=O)O 322.5; ΔH 742.8 - 745.5 = -2.7 kJ/mol

O=C(O)CC(=O)c1ccc(Cl)cc1 + bromine (BrBr) -> Clc1ccc(Br)cc1 + O=C(O)CC(=O)Br; broken C-C in O=C(O)CC(=O)c1ccc(Cl)cc1 416.6, Br-Br in bromine (BrBr) 192.5; formed C-Br in Clc1ccc(Br)cc1 343.5, C-Br in O=C(O)CC(=O)Br 285.3; ΔH 609.1 - 628.8 = -19.7 kJ/mol

BrCOCc1ccccc1 + chlorine (ClCl) -> hydrogen chloride (Cl) + ClC(OCBr)c1ccccc1; broken H-C in BrCOCc1ccccc1 361.1, Cl-Cl in chlorine (ClCl) 242.0; formed H-Cl in hydrogen chloride (Cl) 431.1, C-Cl in ClC(OCBr)c1ccccc1 301.5; ΔH 603.1 - 732.6 = -129.5 kJ/mol

COC(=O)c1nc(C=O)c[nH]1 + chlorine (ClCl) -> COC(=O)c1nc(Cl)c[nH]1 + O=CCl; broken C-C in COC(=O)c1nc(C=O)c[nH]1 437.8, Cl-Cl in chlorine (ClCl) 242.0; formed C-Cl in COC(=O)c1nc(Cl)c[nH]1 417.1, C-Cl in O=CCl 347.1; ΔH 679.8 - 764.2 = -84.4 kJ/mol

SN1CCC(c2ccccc2)CC1 + hydrogen bromide (Br) -> BrN1CCC(c2ccccc2)CC1 + hydrogen sulfide (S); broken N-S in SN1CCC(c2ccccc2)CC1 265.3, Br-H in hydrogen bromide (Br) 364.7; formed N-Br in BrN1CCC(c2ccccc2)CC1 205.6, S-H in hydrogen sulfide (S) 380.5; ΔH 630.0 - 586.1 = 43.9 kJ/mol